Reaction enthalpies from bond strengths, calculated (isolated molecules, 298.15 K, bond dissociation enthalpies in kJ/mol, machine-learned potential, ±2 kJ/mol)

c1ccc(-c2cccnc2C2CC2)cc1 + ClCl (chlorine) → ClC1CC1 (chlorocyclopropane) + Clc1ncccc1-c1ccccc1: ΔH -66 kJ/mol
  broken: C-C in c1ccc(-c2cccnc2C2CC2)cc1 455, Cl-Cl in ClCl (chlorine) 242
  formed: C-Cl in ClC1CC1 (chlorocyclopropane) 384, C-Cl in Clc1ncccc1-c1ccccc1 379

O=CC1CC(C2CC2)OC1=O + Cl (hydrogen chloride) → O=CC1CC(Cl)(C2CC2)OC1=O + [H][H] (hydrogen): ΔH 50 kJ/mol
  broken: C-H in O=CC1CC(C2CC2)OC1=O 399, Cl-H in Cl (hydrogen chloride) 431
  formed: C-Cl in O=CC1CC(Cl)(C2CC2)OC1=O 345, H-H in [H][H] (hydrogen) 435

C#CCCC(Br)CC#C + BrBr (bromine) → C#CCC(Br)C(Br)CC#C + Br (hydrogen bromide): ΔH -46 kJ/mol
  broken: C-H in C#CCCC(Br)CC#C 410, Br-Br in BrBr (bromine) 192
  formed: C-Br in C#CCC(Br)C(Br)CC#C 283, H-Br in Br (hydrogen bromide) 365

ON=CCF + N (ammonia) → NN=CCF + O (water): ΔH -50 kJ/mol
  broken: N-O in ON=CCF 264, N-H in N (ammonia) 449
  formed: N-N in NN=CCF 267, O-H in O (water) 496